Computed bond lengths and angles (gas phase, atoms numbered as in the SMILES, hydrogens last)

C[C@@H]1CCCC[C@@H]1Br:

bond: length (Å)
C1-C2: 1.520
C2-C3: 1.526
C3-C4: 1.525
C4-C5: 1.525
C5-C6: 1.524
C6-C7: 1.520
C7-Br8: 1.973
C7-C2: 1.525

angle: value (degrees)
C1-C2-C3: 112.2
C1-C2-C7: 113.4
C3-C2-C7: 111.5
C2-C3-C4: 111.7
C3-C4-C5: 111.2
C4-C5-C6: 111.0
C5-C6-C7: 112.4
C6-C7-Br8: 109.1
C6-C7-C2: 112.1
Br8-C7-C2: 111.3

C[C@@H]1CCCC[C@@H]1C#N:

bond: length (Å)
C1-C2: 1.520
C2-C3: 1.526
C3-C4: 1.525
C4-C5: 1.525
C5-C6: 1.524
C6-C7: 1.535
C7-C8: 1.469
C8#N9: 1.157
C7-C2: 1.540

angle: value (degrees)
C1-C2-C3: 111.9
C1-C2-C7: 112.0
C3-C2-C7: 110.4
C2-C3-C4: 112.0
C3-C4-C5: 111.2
C4-C5-C6: 111.0
C5-C6-C7: 111.4
C6-C7-C8: 110.0
C6-C7-C2: 111.1
C8-C7-C2: 110.5
C7-C8-N9: 178.6

C[C@@H]1CCCC[C@H]1C#N:

bond: length (Å)
C1-C2: 1.521
C2-C3: 1.527
C3-C4: 1.524
C4-C5: 1.523
C5-C6: 1.523
C6-C7: 1.534
C7-C8: 1.466
C8#N9: 1.157
C7-C2: 1.538

angle: value (degrees)
C1-C2-C3: 111.2
C1-C2-C7: 111.6
C3-C2-C7: 109.2
C2-C3-C4: 112.5
C3-C4-C5: 110.8
C4-C5-C6: 110.9
C5-C6-C7: 110.7
C6-C7-C8: 109.9
C6-C7-C2: 112.0
C8-C7-C2: 110.8
C7-C8-N9: 178.3

C[C@@H]1CCCC[C@@H]1C(=O)O:

bond: length (Å)
C1-C2: 1.526
C2-C3: 1.531
C3-C4: 1.526
C4-C5: 1.525
C5-C6: 1.525
C6-C7: 1.525
C7-C8: 1.505
C8=O9: 1.204
C8-O10: 1.353
C7-C2: 1.545

angle: value (degrees)
C1-C2-C3: 112.1
C1-C2-C7: 112.5
C3-C2-C7: 108.9
C2-C3-C4: 112.7
C3-C4-C5: 110.7
C4-C5-C6: 111.3
C5-C6-C7: 110.6
C6-C7-C8: 111.3
C6-C7-C2: 112.6
C8-C7-C2: 110.5
C7-C8-O9: 126.3
C7-C8-O10: 111.7
O9-C8-O10: 122.0

C[C@@H]1CCCC[C@H]1C(=O)O:

bond: length (Å)
C1-C2: 1.522
C2-C3: 1.527
C3-C4: 1.523
C4-C5: 1.523
C5-C6: 1.523
C6-C7: 1.537
C7-C8: 1.505
C8=O9: 1.204
C8-O10: 1.351
C7-C2: 1.530

angle: value (degrees)
C1-C2-C3: 110.9
C1-C2-C7: 111.3
C3-C2-C7: 109.9
C2-C3-C4: 112.4
C3-C4-C5: 110.6
C4-C5-C6: 110.6
C5-C6-C7: 111.1
C6-C7-C8: 107.7
C6-C7-C2: 111.8
C8-C7-C2: 111.4
C7-C8-O9: 125.7
C7-C8-O10: 112.2
O9-C8-O10: 122.1

C[C@@H]1CCCC[C@H]1C(F)(F)F:

bond: length (Å)
C1-C2: 1.525
C2-C3: 1.530
C3-C4: 1.522
C4-C5: 1.521
C5-C6: 1.523
C6-C7: 1.532
C7-C8: 1.514
C8-F9: 1.342
C8-F10: 1.341
C8-F11: 1.342
C7-C2: 1.538

angle: value (degrees)
C1-C2-C3: 109.8
C1-C2-C7: 114.3
C3-C2-C7: 108.9
C2-C3-C4: 112.7
C3-C4-C5: 110.5
C4-C5-C6: 111.0
C5-C6-C7: 111.2
C6-C7-C8: 109.8
C6-C7-C2: 110.9
C8-C7-C2: 112.9
C7-C8-F9: 112.1
C7-C8-F10: 112.7
C7-C8-F11: 111.9
F9-C8-F10: 107.0